**Isomers, calculated (gas phase, 298.15 K)**

C10H13NO (±0.01 eV)

| isomer | ΔH relative to the lowest isomer listed (eV) |
| --- | --- |
| C#CC/C(=C\C=C)C(=O)N(C)C | 0.050 |
| C#CC/C(=C/C=C)C(=O)N(C)C | 0.000 |

C12H24BClN2O2 (±0.012 eV)

| isomer | ΔH relative to the lowest isomer listed (eV) |
| --- | --- |
| C[C@H](B(O)O)[C@H]1CC[C@]2([C@@](C)(Cl)CNN)[C@H]1[C@H]2C | 0.001 |
| C[C@H](B(O)O)[C@H]1CC[C@]2([C@](C)(Cl)CNN)[C@H]1[C@H]2C | 0.000 |

C5H6N2 (±0.014 eV)

| isomer | ΔH relative to the lowest isomer listed (eV) |
| --- | --- |
| Nc1ccccn1 (2-aminopyridine) | 0.000 |
| Cc1ncccn1 | 0.257 |
| Nc1cccnc1 (3-aminopyridine) | 0.289 |
| C#CC1=NNCC1 | 3.042 |

C12H26BNO2 (±0.011 eV)

| isomer | ΔH relative to the lowest isomer listed (eV) |
| --- | --- |
| C[C@H](CN(C)C)[C@@]1(C)CCCC[C@H]1B(O)O | 0.281 |
| C[C@H](CN(C)C)[C@@]1(C)CCCC[C@@H]1B(O)O | 0.000 |
| C[C@H](CN(C)C)[C@]1(C)CCCC[C@@H]1B(O)O | 0.150 |
| C[C@H](CN(C)C)[C@]1(C)CCCC[C@H]1B(O)O | 0.253 |

C9H11F3N4O2 (±0.03 eV)

| isomer | ΔH relative to the lowest isomer listed (eV) |
| --- | --- |
| NC(=O)c1cccc(N(N)CCOC(F)(F)F)n1 | 0.142 |
| NN[C@H]1C[C@H](OC(F)(F)F)[C@H]2Oc3cn[nH]c3[C@H]21 | 2.306 |
| O=C(N[C@H]1CCNC1)c1nc[nH]c1OC(F)(F)F | 0.000 |
| NC[C@]1(/C=N/O)COCc2cnn(C(F)(F)F)c21 | 2.883 |
| COC(=O)[C@]1(F)CC[C@@H](C(F)F)Nc2[nH]nnc21 | 1.263 |

C4H8OS (±0.007 eV)

| isomer | ΔH relative to the lowest isomer listed (eV) |
| --- | --- |
| C/C(S)=C/CO | 0.000 |
| C/C(S)=C\CO | 0.074 |